Bond strengths, calculated (isolated molecules, 298.15 K, machine-learned potential, ±0.5 kcal/mol):

FC(F)c1nc[nH]n1

bond  radicals formed          bond dissociation enthalpy (kcal/mol)
C-F   [F] + F[CH]c1nc[nH]n1    109.2
C-C   F[CH]F + [c]1nc[nH]n1    109.9
C-H   F[C](F)c1nc[nH]n1 + [H]  97.1
C-H   FC(F)c1n[c][nH]n1 + [H]  118.2
N-H   FC(F)C1=N[N]C=N1 + [H]   110.7

C1CC2NCNCC2N1

bond  radicals formed         bond dissociation enthalpy (kcal/mol)
C-H   [CH]1CC2NCNCC2N1 + [H]  90.6
C-H   [CH]1CNC2CNCNC12 + [H]  97.1
C-H   C1NCC2NCC[C]2N1 + [H]   90.9
N-H   C1[N]C2CCNC2CN1 + [H]   95.6
C-H   [CH]1NCC2NCCC2N1 + [H]  87.5
N-H   C1CC2NC[N]CC2N1 + [H]   94.1
C-H   [CH]1NCNC2CCNC12 + [H]  89.5
C-H   C1CC2NCNC[C]2N1 + [H]   91.0
N-H   C1CC2NCNCC2[N]1 + [H]   89.1